Enthalpies of homolysis of CSCC(C)N(C)C, computed (isolated molecules, 298.15 K, from a machine-learned potential, ±1.9 kJ/mol)

bond: radicals formed, enthalpy of homolysis (kJ/mol)
- C-H: [CH2]C(CSC)N(C)C + [H], 425
- C-H: [CH2]SCC(C)N(C)C + [H], 390
- C-H: CS[CH]C(C)N(C)C + [H], 384
- C-H: [CH2]N(C)C(C)CSC + [H], 380
- C-H: CSC[C](C)N(C)C + [H], 373
- C-C: CSC[CH]N(C)C + [CH3], 327
- C-N: C[N]C(C)CSC + [CH3], 319
- C-N: C[CH]CSC + C[N]C, 316
- C-S: [CH3] + CC(C[S])N(C)C, 304
- C-C: [CH2]SC + C[CH]N(C)C, 304
- C-S: C[S] + [CH2]C(C)N(C)C, 303